Reaction thermochemistry, computed (gas phase, 298.15 K, from a machine-learned potential, ±2 kJ/mol)

reaction: type | ΔH (kJ/mol)
CC#CN1CC1 + ClCl -> CC#CN1CC1Cl + Cl: chlorination of a saturated carbon | -120
CC#CN1CC1 + ClCl -> ClCC#CN1CC1 + Cl: chlorination of a saturated carbon | -106
CP(C)C(Cl)CO -> CP(C)C=CO + Cl: loss of hydrogen chloride | 34
CP(C)C(Cl)CO + ClCl -> CP(CCl)C(Cl)CO + Cl: chlorination of a saturated carbon | -108
NCOC(=O)C(N)N + C -> CC(N)N + NCOC=O: exchange of groups with methane | 37
NCOC(=O)C(N)N + O -> NC(N)C(=O)O + NCO: hydrolysis of the C(=O)-O bond | 18
CC(=O)CC=CP + Cl -> CC(=O)CCC(P)Cl: addition of hydrogen chloride to the C=C bond | -64
CC(=O)CC=CP + C -> CC=O + CCC=CP: exchange of groups with methane | 38
N#CC1CCCC1O -> N#CC1CCCC1=O + [H][H]: loss of hydrogen from the alcohol | 68
N#CC1CCCC1O + O -> NC(=O)C1CCCC1O: addition of water to the C≡N bond | -78
C=CC=Cn1cccc1 + Br -> CC(Br)C=Cn1cccc1: addition of hydrogen bromide to the C=C bond | -62
C=CC=Cn1cccc1 + C=C -> C1=CC(n2cccc2)CCC1: Diels-Alder reaction with ethylene | -158